**Calculated conformers (gas phase, atoms numbered as in the SMILES, hydrogens last, from a machine-learned potential, ±0.4 kJ/mol)**

C[C@H]1CN([Si](C)(C)C)[C@H]1C(F)(F)F:

conformer: shape | ΔE (kJ/mol)
- 1: C3-N4-Si5-C6 -41°; N4-C9-C10-F11 -70° | 0.00
- 2: C3-N4-Si5-C6 36°; N4-C9-C10-F11 46° | 4.79

OCCOB(O)c1ccnnn1:

- 1: H13-O1-C2-C3 -172°; O1-C2-C3-O4 67°; C2-C3-O4-B5 -108°; C3-O4-B5-O6 -8°; O4-B5-O6-H18 -179°; hydrogen bond O6-H···N12 2.26 Å | 0.00
- 2: H13-O1-C2-C3 -166°; O1-C2-C3-O4 79°; C2-C3-O4-B5 -80°; C3-O4-B5-O6 14°; O4-B5-O6-H18 14°; hydrogen bond O6-H···O1 1.84 Å | 11.70
- 3: H13-O1-C2-C3 58°; O1-C2-C3-O4 -61°; C2-C3-O4-B5 170°; C3-O4-B5-O6 -175°; O4-B5-O6-H18 179°; hydrogen bond O6-H···N12 2.12 Å | 17.97
- 4: H13-O1-C2-C3 59°; O1-C2-C3-O4 -61°; C2-C3-O4-B5 -180°; C3-O4-B5-O6 0°; O4-B5-O6-H18 -1° | 19.94
- 5: H13-O1-C2-C3 -67°; O1-C2-C3-O4 -179°; C2-C3-O4-B5 178°; C3-O4-B5-O6 -178°; O4-B5-O6-H18 0° | 21.46

CCOC(=O)c1cccc(S)c1:

- 1: C1-C2-O3-C4 179°; C2-O3-C4-O5 1°; O3-C4-C6-C7 1°; C9-C10-S11-H21 180° | 0.00
- 2: C1-C2-O3-C4 83°; C2-O3-C4-O5 0°; O3-C4-C6-C7 0°; C9-C10-S11-H21 180° | 0.51
- 3: C1-C2-O3-C4 179°; C2-O3-C4-O5 0°; O3-C4-C6-C7 178°; C9-C10-S11-H21 180° | 0.56
- 4: C1-C2-O3-C4 -180°; C2-O3-C4-O5 0°; O3-C4-C6-C7 -179°; C9-C10-S11-H21 -1° | 0.84
- 5: C1-C2-O3-C4 83°; C2-O3-C4-O5 1°; O3-C4-C6-C7 -179°; C9-C10-S11-H21 179° | 1.03

CC(=O)CSCC1CC1:

- 1: C1-C2-C4-S5 -82°; C2-C4-S5-C6 -68°; C4-S5-C6-C7 -69°; S5-C6-C7-C8 93° | 0.00
- 2: C1-C2-C4-S5 -80°; C2-C4-S5-C6 -62°; C4-S5-C6-C7 -56°; S5-C6-C7-C8 -143° | 3.87
- 3: C1-C2-C4-S5 82°; C2-C4-S5-C6 67°; C4-S5-C6-C7 175°; S5-C6-C7-C8 150° | 5.19
- 4: C1-C2-C4-S5 -81°; C2-C4-S5-C6 -70°; C4-S5-C6-C7 173°; S5-C6-C7-C8 81° | 5.74
- 5: C1-C2-C4-S5 -73°; C2-C4-S5-C6 -63°; C4-S5-C6-C7 91°; S5-C6-C7-C8 147° | 7.46

FC(F)(F)[C@H]1C[C@@H]1NC[C@H]1COc2nncnc2C1:

- 1: F1-C2-C5-C6 86°; C6-C7-N8-C9 -166°; C7-N8-C9-C10 77°; N8-C9-C10-C11 64° | 0.00
- 2: F1-C2-C5-C6 -34°; C6-C7-N8-C9 87°; C7-N8-C9-C10 -166°; N8-C9-C10-C11 -69° | 0.61
- 3: F1-C2-C5-C6 86°; C6-C7-N8-C9 -158°; C7-N8-C9-C10 177°; N8-C9-C10-C11 179° | 1.72
- 4: F1-C2-C5-C6 -155°; C6-C7-N8-C9 -158°; C7-N8-C9-C10 172°; N8-C9-C10-C11 -60° | 3.76

FC(F)(F)[C@H]1C[C@@H]1NC[C@@H]1COc2nncnc2C1:

- 1: F1-C2-C5-C6 87°; C6-C7-N8-C9 -157°; C7-N8-C9-C10 175°; N8-C9-C10-C11 -65° | 0.00
- 2: F1-C2-C5-C6 -34°; C6-C7-N8-C9 88°; C7-N8-C9-C10 -178°; N8-C9-C10-C11 180° | 3.11
- 3: F1-C2-C5-C6 -35°; C6-C7-N8-C9 -156°; C7-N8-C9-C10 177°; N8-C9-C10-C11 -178° | 3.61
- 4: F1-C2-C5-C6 85°; C6-C7-N8-C9 -157°; C7-N8-C9-C10 168°; N8-C9-C10-C11 60° | 3.67